## Electron affinities of radicals, computed (isolated molecules, 298.15 K, ±2 kJ/mol)

radical,anion,electron affinity (kJ/mol)
[O]Cc1cc(Cl)cc(C2CC2)n1,[O-]Cc1cc(Cl)cc(C2CC2)n1,219.7
[O]Cc1cc(C=O)cc(Cc2ccccc2)n1,O=Cc1cc(C[O-])nc(Cc2ccccc2)c1,244.2
[O]c1cc(O)cc(O)n1,[O-]c1cc(O)cc(O)n1,272.3
[O]c1cc(O)nc(O)c1,[O-]c1cc(O)nc(O)c1,303.8
[O]c1cc(Br)cc(C(F)(F)F)n1,[O-]c1cc(Br)cc(C(F)(F)F)n1,350.6
[O]c1cc(C=O)cc([N+](=O)[O-])n1,O=Cc1cc([O-])nc([N+](=O)[O-])c1,375.7